One bond to hydrogen stretched or pressed, calculated positions (Å) and forces (kJ/mol/Å, ±0.9). Atoms in the order of the SMILES, hydrogens last

molecule	bond	relaxed length (Å)	length (Å)	force on H, away from its neighbour (kJ/mol/Å)	energy above the relaxed shape (kJ/mol)
C=C[C@@H](OC/C=C/P(C)C)C(=O)O	C10–H25	1.090	1.307	-380.0	50.6

## C=C[C@@H](OC/C=C/P(C)C)C(=O)O

Positions:
C1 1.089 -3.613 1.914
C2 0.089 -2.774 1.659
C3 0.260 -1.435 1.002
O4 1.606 -1.239 0.624
C5 2.014 0.139 0.706
C6 1.248 1.008 -0.241
C7 0.319 1.883 0.161
P8 -0.696 2.958 -0.884
C9 -0.600 2.072 -2.485
C10 -2.348 2.397 -0.305
C11 -0.671 -1.377 -0.213
O12 -1.848 -1.169 -0.128
O13 -0.066 -1.634 -1.379
H14 2.107 -3.362 1.660
H15 0.897 -4.565 2.387
H16 -0.934 -3.025 1.909
H17 -0.074 -0.645 1.681
H18 3.077 0.123 0.474
H19 1.880 0.486 1.733
H20 1.431 0.849 -1.298
H21 0.166 2.011 1.231
H22 0.379 2.220 -2.939
H23 -0.794 1.005 -2.374
H24 -1.342 2.502 -3.157
H25 -2.487 1.100 -0.391
H26 -2.491 2.708 0.730
H27 -3.112 2.887 -0.907
H28 0.880 -1.726 -1.183

Forces:
C1 -2.8 2.9 -0.7
C2 2.9 -4.2 1.4
C3 0.5 3.1 0.3
O4 0.4 0.6 0.1
C5 -1.5 -0.1 -2.4
C6 -2.1 0.6 0.8
C7 4.7 -0.5 -1.0
P8 -8.8 -14.5 0.0
C9 1.7 3.9 -0.9
C10 -24.0 -331.2 -26.5
C11 8.6 -3.0 1.3
O12 -4.5 -2.2 -0.3
O13 -1.0 0.0 -1.5
H14 -0.1 0.0 -0.4
H15 -0.1 -0.5 0.0
H16 -0.6 -0.3 0.0
H17 -0.8 -0.5 -0.3
H18 -0.1 -0.1 0.1
H19 0.0 0.5 1.5
H20 0.3 0.4 0.6
H21 -0.8 0.2 0.2
H22 0.8 0.3 -1.2
H23 -1.1 -1.2 1.9
H24 0.2 0.2 0.8
H25 34.6 377.5 27.4
H26 -1.7 -16.6 1.6
H27 -3.9 -15.6 -3.3
H28 -1.0 0.3 0.5